# Geometry and vibrations of O=C(O[C@H]1COC[C@H]2CSCCC[C@@H]21)N1CCC[C@H]2OCN[C@H]21, C16H26N2O4S, computed (gas phase, Å, at the energy minimum)

49
O=C(O[C@H]1COC[C@H]2CSCCC[C@@H]21)N1CCC[C@H]2OCN[C@H]21
O -0.957 -3.861 -2.456
C 0.033 2.771 3.323
C 3.107 0.046 1.248
H 0.244 3.649 3.932
H -3.585 -1.660 -4.323
C 1.975 0.820 0.565
C -1.519 1.998 1.764
C 1.226 2.437 2.434
C -1.098 -1.781 -1.341
H 2.375 1.696 0.046
H 2.453 1.230 3.777
C -3.109 -2.822 -2.555
C 0.870 1.254 1.531
H -2.405 2.309 1.218
H -0.910 -1.762 -0.273
H 1.017 -3.627 -2.951
C -1.572 0.596 -1.007
O -1.117 3.087 2.564
H 3.451 -0.756 0.591
O -2.004 1.670 -1.363
H -3.419 -3.761 -3.012
C 2.466 2.209 3.295
H 0.104 -1.521 -2.957
H 2.714 -0.449 2.139
H -2.010 0.259 -3.606
H -1.897 -2.100 -4.160
H 0.639 0.397 2.180
C 0.337 -3.345 -2.153
H -1.765 1.130 2.391
N 0.201 -1.916 -2.028
S 4.032 2.458 2.426
H 1.417 3.311 1.803
C 4.339 0.858 1.628
H 4.988 0.261 2.269
C -2.538 -0.425 -2.940
H -2.144 -3.616 -0.790
H 2.492 2.953 4.093
H -3.490 0.047 -2.699
H 1.524 0.176 -0.189
C -0.417 1.596 0.796
H 0.682 -3.760 -1.201
H -0.182 1.927 3.994
C -2.777 -1.773 -3.602
O -0.828 0.406 0.102
H 4.907 1.116 0.733
C -1.882 -3.081 -1.706
H -0.255 2.392 0.069
H -3.925 -2.474 -1.918
N -1.793 -0.569 -1.683

Harmonic vibrations (cm^-1): 18, 22, 41, 54, 76, 86, 96, 112, 132, 139, 164, 187, 216, 231, 258, 262, 294, 299, 320, 324, 358, 367, 397, 409, 436, 446, 466, 479, 497, 526, 540, 573, 646, 675, 683, 741, 764, 775, 779, 785, 808, 830, 858, 869, 882, 899, 921, 932, 937, 963, 967, 980, 988, 991, 1019, 1021, 1042, 1050, 1067, 1082, 1090, 1105, 1110, 1114, 1126, 1138, 1144, 1149, 1156, 1180, 1191, 1192, 1207, 1219, 1229, 1231, 1248, 1262, 1266, 1278, 1298, 1308, 1319, 1320, 1331, 1333, 1336, 1340, 1345, 1354, 1365, 1370, 1375, 1389, 1392, 1396, 1398, 1407, 1408, 1413, 1420, 1427, 1451, 1464, 1472, 1482, 1487, 1497, 1500, 1505, 1507, 1510, 1532, 1534, 1765, 2963, 2976, 2981, 3017, 3028, 3029, 3032, 3034, 3042, 3046, 3047, 3049, 3056, 3068, 3084, 3086, 3091, 3093, 3099, 3099, 3106, 3108, 3131, 3134, 3142, 3500
Zero-point energy: 267.6 kcal/mol
Entropy at 298.15 K (vibrations below 60 cm^-1 counted as 60): 626.8 J/(mol K)
Rotational constants (GHz): 0.431, 0.129, 0.107